## Conformers (calculated, isolated molecules, atoms numbered as in the SMILES, hydrogens last, from a machine-learned potential, ±0.004 eV)

### O=CN(CS)C[N+](=O)[O-]

conformer: shape | ΔE (eV)
- 1: O1-C2-N3-C4 175°; C2-N3-C4-S5 122°; N3-C4-S5-H13 -66°; C2-N3-C6-N7 94°; N3-C6-N7-O8 -178° | 0.000
- 2: O1-C2-N3-C4 0°; C2-N3-C4-S5 102°; N3-C4-S5-H13 -71°; C2-N3-C6-N7 107°; N3-C6-N7-O8 -1° | 0.002
- 3: O1-C2-N3-C4 -5°; C2-N3-C4-S5 -101°; N3-C4-S5-H13 66°; C2-N3-C6-N7 75°; N3-C6-N7-O8 153° | 0.035
- 4: O1-C2-N3-C4 174°; C2-N3-C4-S5 124°; N3-C4-S5-H13 95°; C2-N3-C6-N7 99°; N3-C6-N7-O8 175° | 0.037
- 5: O1-C2-N3-C4 -179°; C2-N3-C4-S5 120°; N3-C4-S5-H13 -59°; C2-N3-C6-N7 -81°; N3-C6-N7-O8 10° | 0.048

### C[C@@H]1CCC(=O)[C@@H](Br)C1

- 1: differs in other angles | 0.000
- 2: differs in other angles | 0.136
- 3: differs in other angles | 0.195
- 4: differs in other angles | 0.252